Electron affinities of radicals (calculated, isolated molecules, 298.15 K, from a machine-learned potential, ±0.5 kcal/mol):

radical	anion	electron affinity (kcal/mol)
COC(=S)[CH]S(C)(=O)=O	COC(=S)[CH-]S(C)(=O)=O	75.8
[CH2]S(=O)(=O)CC(=S)OC	[CH2-]S(=O)(=O)CC(=S)OC	58.1
CN(C)CO[O]	CN(C)CO[O-]	30.9